## Computed proton affinities (isolated molecules, 298.15 K, machine-learned potential, ±0.02 eV)

### OC(Cl)C1CO1

ion formed: atom | proton affinity (eV)
OC(Cl)C1C[OH+]1: O | 8.142

### OC(Cl)OC(F)(F)F

[OH2+]C(Cl)OC(F)(F)F: O | 7.057

### OC(Cl)Oc1ccccc1

OC(Cl)[OH+]c1ccccc1: O | 7.882